**Geometry and vibrations, computed (gas phase, Å, at the energy minimum)**

**C=CO[C@@H](/C=C\[S@](C)=O)B(O)O, C6H11BO4S**

23
C=CO[C@@H](/C=C\[S@](C)=O)B(O)O C6H11BO4S
C 0.937 1.594 -1.581
O -2.328 0.677 1.912
H -2.356 -0.226 1.558
H -0.937 -4.073 -0.691
H 0.640 0.660 -2.046
O -1.289 2.741 1.603
C 1.853 2.399 -2.109
H -0.045 -2.620 -1.242
H 2.313 2.134 -3.046
O 0.272 1.904 -0.433
C 0.651 -0.076 0.835
B -1.398 1.426 1.295
O -1.947 -1.688 0.568
C -0.174 -3.341 -0.438
C -0.394 0.798 0.200
C 0.622 -1.368 1.174
H -0.620 3.160 1.056
H 2.132 3.324 -1.627
H 0.764 -3.838 -0.201
S -0.758 -2.468 1.019
H 1.564 0.462 1.071
H -0.971 0.246 -0.543
H 1.469 -1.828 1.668

Vibrational wavenumbers, cm⁻¹: 24, 50, 68, 84, 102, 124, 160, 168, 228, 246, 284, 308, 337, 372, 380, 469, 524, 545, 622, 632, 655, 681, 702, 712, 732, 836, 855, 866, 930, 958, 967, 978, 985, 1020, 1067, 1087, 1094, 1139, 1204, 1214, 1242, 1313, 1335, 1340, 1360, 1386, 1436, 1454, 1468, 1502, 1655, 1695, 3046, 3066, 3143, 3152, 3155, 3162, 3173, 3176, 3276, 3624, 3842
Zero-point energy: 463 kJ/mol
Entropy at 298.15 K (vibrations below 60 cm^-1 counted as 60): 491.3 J/(mol K)
Rotational constants (GHz): 1.032, 0.565, 0.406

**CSCN(C=O)CCc1ccccc1, C11H15NOS**

29
CSCN(C=O)CCc1ccccc1 C11H15NOS
H -1.373 -1.744 -0.238
C -1.941 1.344 1.055
C 0.162 0.545 2.676
H -1.627 -0.744 -2.519
H 3.492 -1.400 -0.848
C -1.236 -0.153 -1.688
C -0.264 -0.271 1.632
H -1.617 0.862 -1.806
C -1.318 0.120 0.808
C 0.941 -1.256 -2.271
H -2.769 1.657 0.429
C 0.889 1.045 -1.535
H 2.325 -0.729 0.307
H 0.346 -1.782 -3.016
H 0.222 1.869 -1.246
H -2.016 3.105 2.276
O 2.096 1.168 -1.599
H -0.130 2.400 3.717
H 1.865 -0.905 -2.723
C -0.462 1.764 2.908
S 1.358 -2.502 -1.023
H 0.983 0.229 3.305
H 0.220 -1.221 1.448
C -1.741 -0.727 -0.359
C -1.520 2.162 2.096
H -2.831 -0.769 -0.415
C 2.687 -1.641 -0.159
H 3.050 -2.325 0.604
N 0.208 -0.100 -1.815

Vibrational wavenumbers, cm⁻¹: 22, 41, 56, 78, 108, 123, 128, 185, 218, 236, 264, 322, 354, 391, 413, 425, 475, 500, 572, 629, 647, 705, 714, 751, 762, 777, 828, 864, 912, 928, 964, 965, 981, 992, 1008, 1019, 1020, 1030, 1041, 1051, 1104, 1172, 1184, 1198, 1208, 1234, 1259, 1308, 1331, 1340, 1357, 1367, 1379, 1404, 1428, 1445, 1456, 1472, 1483, 1485, 1491, 1494, 1534, 1633, 1654, 1741, 3001, 3038, 3047, 3052, 3066, 3088, 3113, 3135, 3148, 3151, 3161, 3176, 3187, 3195, 3207
Zero-point energy: 637 kJ/mol
Entropy at 298.15 K (vibrations below 60 cm^-1 counted as 60): 500.4 J/(mol K)
Rotational constants (GHz): 0.928, 0.428, 0.402

**N#Cc1ccc(CC(=O)/C=C/B(O)O)cc1, C11H10BNO3**

26
N#Cc1ccc(CC(=O)/C=C/B(O)O)cc1 C11H10BNO3
H -1.850 2.247 -1.108
C 0.395 -1.511 -2.465
C 0.593 1.316 2.541
H 0.976 -3.866 -3.494
C 0.311 -0.346 -1.809
C -0.458 0.700 3.221
H 1.255 2.134 0.678
C -0.752 1.389 0.533
H 1.517 1.525 3.061
O 2.853 -1.788 -2.015
B 1.726 -2.324 -2.554
C -1.797 0.769 1.224
O -1.988 0.034 -2.252
N -0.180 0.055 5.717
C -0.305 0.344 4.602
H 3.608 -2.372 -2.114
H 1.181 0.070 -1.315
H -2.721 0.551 0.706
H -0.083 2.322 -1.273
H -0.522 -1.865 -2.929
C -1.657 0.427 2.559
C -0.964 0.423 -1.732
H -2.466 -0.050 3.092
C -0.920 1.712 -0.930
C 0.439 1.655 1.204
O 1.810 -3.550 -3.146

Vibrational wavenumbers, cm⁻¹: 17, 24, 29, 58, 85, 103, 118, 142, 150, 236, 245, 300, 344, 404, 407, 446, 466, 494, 522, 543, 548, 557, 588, 632, 656, 681, 722, 770, 821, 838, 850, 858, 887, 898, 958, 977, 993, 1013, 1028, 1035, 1041, 1102, 1135, 1200, 1210, 1218, 1228, 1261, 1298, 1320, 1338, 1350, 1379, 1440, 1444, 1479, 1546, 1612, 1659, 1672, 1752, 2281, 3058, 3127, 3133, 3168, 3183, 3185, 3210, 3210, 3859, 3894
Zero-point energy: 511 kJ/mol
Entropy at 298.15 K (vibrations below 60 cm^-1 counted as 60): 526.1 J/(mol K)
Rotational constants (GHz): 0.770, 0.247, 0.211

**N#Cc1ccc(CC(=O)/C=C\B(O)O)cc1, C11H10BNO3**

26
N#Cc1ccc(CC(=O)/C=C\B(O)O)cc1 C11H10BNO3
C -1.528 -0.147 1.078
O 4.183 -1.544 2.642
H 4.754 -1.099 3.272
H 2.413 -2.458 1.007
O 0.229 0.637 2.464
O 2.727 0.186 3.277
H -0.540 2.168 0.095
C -1.937 -0.536 -1.389
B 2.977 -0.914 2.540
H -2.237 -0.767 -3.505
H 0.240 -1.923 0.400
C 1.989 -1.595 1.511
C -1.868 -0.131 -2.714
H -1.993 -1.131 1.147
C -0.836 1.942 -2.012
C -1.466 0.286 -0.367
H -2.104 0.561 1.670
C -1.241 1.535 -4.395
C 0.726 -1.303 1.146
C -0.913 1.527 -0.692
N -1.183 1.878 -5.500
H 1.830 0.521 3.107
H -2.368 -1.498 -1.146
H -0.409 2.902 -2.263
C -0.128 -0.207 1.657
C -1.316 1.111 -3.027

Vibrational wavenumbers, cm⁻¹: 16, 24, 32, 61, 94, 116, 142, 200, 227, 252, 270, 322, 349, 405, 407, 445, 463, 524, 532, 548, 562, 619, 652, 664, 720, 724, 741, 769, 814, 838, 858, 860, 881, 892, 963, 977, 995, 1039, 1041, 1042, 1114, 1137, 1157, 1200, 1216, 1226, 1229, 1243, 1298, 1321, 1346, 1352, 1444, 1454, 1474, 1479, 1547, 1612, 1651, 1659, 1730, 2282, 3061, 3126, 3132, 3154, 3184, 3184, 3211, 3212, 3574, 3854
Zero-point energy: 514 kJ/mol
Entropy at 298.15 K (vibrations below 60 cm^-1 counted as 60): 511.6 J/(mol K)
Rotational constants (GHz): 1.106, 0.216, 0.204

**C#Cc1cc(Cl)[nH]n1, C5H3ClN2**

11
C#Cc1cc(Cl)[nH]n1 C5H3ClN2
C 1.512 -0.927 2.505
C 0.352 -0.064 0.310
N 1.014 0.645 -0.608
H 1.976 -1.280 3.392
H 0.349 1.420 -2.372
C 0.999 -0.522 1.491
Cl -2.430 0.547 -2.321
N 0.098 0.892 -1.557
C -0.999 -0.273 -0.056
C -1.109 0.363 -1.265
H -1.762 -0.802 0.482

Vibrational wavenumbers, cm⁻¹: 119, 133, 256, 294, 436, 455, 522, 536, 629, 642, 660, 676, 706, 811, 991, 1009, 1124, 1187, 1269, 1397, 1456, 1476, 1565, 2185, 3291, 3465, 3675
Zero-point energy: 185 kJ/mol
Entropy at 298.15 K (vibrations below 60 cm^-1 counted as 60): 348.6 J/(mol K)
Rotational constants (GHz): 6.817, 0.901, 0.796